Computed reaction enthalpies from bond strengths (isolated molecules, 298.15 K, bond dissociation enthalpies in kcal/mol, ±0.6 kcal/mol):

CC(=O)Nc1nc2ccc(O)cc2[nH]1 + [H][H] (hydrogen) → CC(=O)Nc1nc2ccccc2[nH]1 + O (water): ΔH -17.0 kcal/mol
  broken: C-O in CC(=O)Nc1nc2ccc(O)cc2[nH]1 110.7, H-H in [H][H] (hydrogen) 104.1
  formed: C-H in CC(=O)Nc1nc2ccccc2[nH]1 113.2, O-H in O (water) 118.6

CC(=O)OC1COC(C(F)(F)F)C1 + [H][H] (hydrogen) → FC(F)F (fluoroform) + CC(=O)OC1CCOC1: ΔH -1.9 kcal/mol
  broken: C-C in CC(=O)OC1COC(C(F)(F)F)C1 94.7, H-H in [H][H] (hydrogen) 104.1
  formed: C-H in FC(F)F (fluoroform) 106.6, C-H in CC(=O)OC1CCOC1 94.1